**Geometry and vibrations, computed (isolated molecules, Å, at the energy minimum)**

CC(C)(C)c1ccc(-c2ccncc2)s1, C13H15NS

30
C13H15NS
C -3.480 -0.118 -1.290
C -2.646 -0.071 -0.013
C -2.940 -1.319 0.824
C -3.029 1.179 0.788
C -1.178 -0.013 -0.361
C -0.583 0.178 -1.579
C 0.834 0.223 -1.515
C 1.320 0.063 -0.244
C 2.714 0.040 0.196
C 3.103 -0.555 1.396
C 4.445 -0.548 1.755
N 5.414 -0.004 1.016
C 5.035 0.565 -0.133
C 3.723 0.617 -0.579
S 0.022 -0.141 0.874
H -4.537 -0.179 -1.030
H -3.228 -0.988 -1.895
H -3.335 0.779 -1.893
H -2.662 -2.223 0.283
H -2.389 -1.303 1.764
H -4.004 -1.367 1.058
H -4.091 1.157 1.033
H -2.464 1.236 1.719
H -2.824 2.081 0.212
H -1.139 0.278 -2.498
H 1.470 0.343 -2.379
H 2.377 -1.031 2.041
H 4.757 -1.008 2.683
H 5.824 1.010 -0.724
H 3.490 1.117 -1.508

Harmonic vibrations (cm^-1): 20, 40, 57, 88, 139, 197, 235, 242, 250, 288, 307, 318, 339, 368, 383, 389, 416, 452, 515, 557, 584, 615, 659, 675, 710, 749, 759, 815, 835, 838, 875, 897, 946, 957, 965, 977, 985, 1002, 1007, 1038, 1055, 1071, 1092, 1099, 1112, 1226, 1241, 1244, 1246, 1264, 1290, 1306, 1350, 1372, 1401, 1402, 1430, 1444, 1485, 1489, 1494, 1504, 1508, 1511, 1524, 1540, 1583, 1601, 1645, 3028, 3030, 3035, 3106, 3109, 3113, 3114, 3117, 3117, 3172, 3174, 3193, 3202, 3211, 3228
Zero-point energy: 652 kJ/mol
Entropy at 298.15 K (vibrations below 60 cm^-1 counted as 60): 493.9 J/(mol K)
Rotational constants (GHz): 1.706, 0.256, 0.236

CC(=O)c1cnc(F)nc1, C6H5FN2O

15
C6H5FN2O
C 0.565 -0.857 -2.179
C -0.540 -0.800 -1.159
O -1.612 -1.335 -1.347
C -0.290 -0.062 0.113
C -1.290 0.005 1.084
N -1.125 0.647 2.237
C 0.059 1.214 2.386
F 0.233 1.850 3.526
N 1.090 1.238 1.567
C 0.899 0.587 0.417
H 0.833 0.148 -2.507
H 0.227 -1.440 -3.029
H 1.457 -1.313 -1.751
H -2.242 -0.477 0.913
H 1.735 0.594 -0.271

Harmonic vibrations (cm^-1): 55, 98, 163, 186, 265, 341, 417, 430, 508, 519, 591, 603, 659, 718, 816, 892, 970, 976, 1015, 1051, 1052, 1120, 1237, 1294, 1315, 1360, 1394, 1418, 1477, 1484, 1488, 1611, 1638, 1755, 3047, 3118, 3171, 3191, 3207
Zero-point energy: 279 kJ/mol
Entropy at 298.15 K (vibrations below 60 cm^-1 counted as 60): 382.1 J/(mol K)
Rotational constants (GHz): 3.863, 0.815, 0.676

O[C@@H]1CO[C@@H]2CNCC[C@@H]2C1, C8H15NO2

26
C8H15NO2
O -1.432 1.098 -2.774
C -1.571 1.092 -1.361
C -0.747 2.200 -0.711
O 0.579 1.757 -0.492
C 0.667 0.783 0.551
C 1.891 -0.054 0.215
N 2.015 -1.152 1.159
C 0.897 -2.075 1.001
C -0.372 -1.357 1.426
C -0.615 -0.062 0.646
C -1.166 -0.262 -0.761
H -0.499 0.973 -2.967
H -2.629 1.288 -1.183
H -1.204 2.530 0.227
H -0.688 3.054 -1.383
H 0.836 1.290 1.507
H 2.774 0.582 0.270
H 1.794 -0.401 -0.824
H 2.891 -1.633 1.011
H 1.063 -2.944 1.636
H 0.803 -2.431 -0.036
H -1.237 -2.012 1.311
H -0.275 -1.121 2.488
H -1.360 0.509 1.208
H -2.013 -0.948 -0.759
H -0.403 -0.703 -1.405

Harmonic vibrations (cm^-1): 50, 146, 156, 231, 287, 338, 344, 377, 402, 432, 442, 472, 493, 574, 624, 678, 796, 813, 832, 892, 907, 945, 973, 996, 1014, 1022, 1048, 1081, 1109, 1121, 1136, 1147, 1168, 1176, 1196, 1211, 1262, 1274, 1283, 1302, 1318, 1328, 1352, 1360, 1370, 1391, 1392, 1395, 1417, 1434, 1438, 1482, 1487, 1492, 1505, 1509, 1516, 2943, 2955, 3003, 3009, 3024, 3040, 3045, 3066, 3084, 3090, 3096, 3098, 3118, 3546, 3811
Zero-point energy: 615 kJ/mol
Entropy at 298.15 K (vibrations below 60 cm^-1 counted as 60): 398.5 J/(mol K)
Rotational constants (GHz): 2.115, 0.811, 0.712

O[C@@H]1CO[C@H]2CNCC[C@H]2C1, C8H15NO2

26
C8H15NO2
O -1.861 -1.965 1.595
C -0.560 -1.955 1.028
C 0.395 -1.194 1.926
O 0.008 0.171 2.014
C 0.020 0.858 0.761
C 1.439 1.080 0.236
N 1.466 1.800 -1.032
C 0.666 1.115 -2.042
C -0.781 0.888 -1.616
C -0.881 0.170 -0.268
C -0.562 -1.322 -0.360
H -2.002 -1.097 1.984
H -0.246 -2.997 0.965
H 1.421 -1.294 1.559
H 0.350 -1.580 2.942
H -0.402 1.840 0.990
H 2.013 1.631 0.981
H 1.948 0.129 0.076
H 1.105 2.738 -0.896
H 1.155 0.161 -2.250
H 0.702 1.694 -2.964
H -1.318 0.315 -2.377
H -1.276 1.861 -1.541
H -1.909 0.258 0.092
H -1.305 -1.819 -0.984
H 0.416 -1.485 -0.821

Harmonic vibrations (cm^-1): 113, 149, 181, 202, 286, 351, 364, 377, 382, 408, 452, 486, 525, 600, 608, 734, 794, 814, 836, 874, 890, 911, 958, 978, 1008, 1015, 1025, 1052, 1073, 1107, 1132, 1146, 1164, 1178, 1206, 1225, 1258, 1266, 1303, 1325, 1335, 1340, 1354, 1368, 1372, 1388, 1390, 1399, 1415, 1421, 1434, 1480, 1483, 1492, 1499, 1504, 1512, 3015, 3026, 3029, 3034, 3040, 3044, 3052, 3065, 3074, 3089, 3094, 3102, 3116, 3504, 3805
Zero-point energy: 616 kJ/mol
Entropy at 298.15 K (vibrations below 60 cm^-1 counted as 60): 391.9 J/(mol K)
Rotational constants (GHz): 2.109, 0.884, 0.735

CC(=O)N[C@@H]1C[C@@H](C)[C@H](P(C)C)N1, C9H19N2OP

32
C9H19N2OP
C -3.897 -1.712 -0.262
C -3.208 -0.402 0.033
O -3.815 0.658 0.063
N -1.875 -0.468 0.261
C -1.114 0.702 0.681
C -0.804 1.632 -0.488
C 0.533 1.111 -1.006
C 1.286 2.085 -1.893
C 1.254 0.772 0.302
P 2.718 -0.348 0.072
C 3.075 -0.710 1.838
C 1.876 -1.917 -0.370
N 0.186 0.237 1.162
H -3.208 -2.552 -0.316
H -4.430 -1.620 -1.204
H -4.631 -1.898 0.520
H -1.409 -1.354 0.348
H -1.685 1.210 1.458
H -1.605 1.639 -1.223
H -0.671 2.650 -0.113
H 0.352 0.182 -1.556
H 2.259 1.688 -2.182
H 1.448 3.028 -1.368
H 0.720 2.297 -2.799
H 1.665 1.707 0.710
H 3.878 -1.444 1.899
H 3.415 0.197 2.339
H 2.198 -1.104 2.353
H 1.035 -2.112 0.297
H 2.596 -2.730 -0.287
H 1.528 -1.886 -1.402
H 0.329 0.464 2.133

Harmonic vibrations (cm^-1): 27, 41, 57, 62, 78, 140, 146, 160, 190, 205, 220, 231, 233, 272, 314, 337, 354, 416, 433, 450, 476, 536, 622, 640, 667, 687, 726, 746, 820, 830, 870, 886, 903, 916, 942, 959, 968, 997, 1011, 1024, 1060, 1068, 1104, 1123, 1153, 1182, 1212, 1250, 1274, 1292, 1302, 1307, 1320, 1353, 1358, 1388, 1391, 1407, 1417, 1438, 1464, 1471, 1480, 1481, 1486, 1488, 1493, 1503, 1508, 1526, 1733, 2959, 3024, 3025, 3030, 3031, 3042, 3057, 3072, 3106, 3114, 3117, 3119, 3123, 3126, 3130, 3141, 3147, 3587, 3647
Zero-point energy: 731 kJ/mol
Entropy at 298.15 K (vibrations below 60 cm^-1 counted as 60): 532.1 J/(mol K)
Rotational constants (GHz): 1.128, 0.394, 0.344

COCN(C(=O)O)c1ccc(C#N)cc1, C10H10N2O3

25
C10H10N2O3
C 1.797 2.903 -0.201
O 1.438 2.063 0.885
C 1.838 0.733 0.714
N 1.089 0.012 -0.307
C 1.643 -0.068 -1.557
O 2.739 0.349 -1.851
O 0.822 -0.652 -2.452
C -0.183 -0.518 0.040
C -1.055 0.263 0.797
C -2.275 -0.255 1.206
C -2.635 -1.554 0.849
C -3.898 -2.091 1.265
N -4.916 -2.530 1.601
C -1.760 -2.336 0.094
C -0.536 -1.825 -0.300
H 1.236 2.647 -1.102
H 2.863 2.826 -0.418
H 1.551 3.917 0.099
H 2.890 0.673 0.439
H 1.656 0.242 1.666
H 1.310 -0.635 -3.283
H -0.772 1.271 1.060
H -2.953 0.348 1.792
H -2.036 -3.348 -0.167
H 0.146 -2.436 -0.869

Harmonic vibrations (cm^-1): 42, 53, 68, 81, 118, 126, 160, 174, 217, 250, 303, 334, 355, 413, 446, 454, 506, 546, 552, 557, 567, 637, 670, 715, 746, 782, 809, 849, 868, 939, 971, 979, 997, 1041, 1093, 1123, 1136, 1164, 1185, 1201, 1224, 1228, 1241, 1313, 1320, 1341, 1379, 1431, 1439, 1476, 1481, 1498, 1500, 1515, 1553, 1614, 1660, 1792, 2281, 3025, 3076, 3094, 3147, 3154, 3207, 3208, 3222, 3230, 3802
Zero-point energy: 506 kJ/mol
Entropy at 298.15 K (vibrations below 60 cm^-1 counted as 60): 494.4 J/(mol K)
Rotational constants (GHz): 1.309, 0.333, 0.281